## Calculated bond lengths and angles (isolated molecules, atoms numbered as in the SMILES, hydrogens last)

### CC(C)(C)[C@H]1CCC[C@](C(=O)O)(C(C)(C)C)N[C@H]1C(F)(F)F

bond: length (Å)
- C1-C2: 1.535
- C2-C3: 1.532
- C2-C4: 1.534
- C2-C5: 1.572
- C5-C6: 1.537
- C6-C7: 1.526
- C7-C8: 1.528
- C8-C9: 1.533
- C9-C10: 1.534
- C10=O11: 1.203
- C10-O12: 1.351
- C9-C13: 1.585
- C13-C14: 1.529
- C13-C15: 1.529
- C13-C16: 1.531
- C9-N17: 1.465
- N17-C18: 1.447
- C18-C19: 1.529
- C19-F20: 1.341
- C19-F21: 1.340
- C19-F22: 1.337
- C18-C5: 1.559

angle: value (degrees)
- C1-C2-C3: 107.8
- C1-C2-C4: 106.0
- C1-C2-C5: 109.6
- C3-C2-C4: 107.0
- C3-C2-C5: 116.0
- C4-C2-C5: 109.9
- C2-C5-C6: 115.4
- C2-C5-C18: 120.0
- C6-C5-C18: 106.7
- C5-C6-C7: 117.5
- C6-C7-C8: 113.6
- C7-C8-C9: 115.1
- C8-C9-C10: 105.9
- C8-C9-C13: 110.8

### CC(C)(C)[C@H]1CCC[C@@](C(=O)O)(C(C)(C)C)N[C@H]1C(F)(F)F

bond: length (Å)
- C1-C2: 1.530
- C2-C3: 1.531
- C2-C4: 1.535
- C2-C5: 1.562
- C5-C6: 1.532
- C6-C7: 1.533
- C7-C8: 1.524
- C8-C9: 1.560
- C9-C10: 1.535
- C10=O11: 1.207
- C10-O12: 1.349
- C9-C13: 1.583
- C13-C14: 1.531
- C13-C15: 1.531
- C13-C16: 1.535
- C9-N17: 1.456
- N17-C18: 1.468
- C18-C19: 1.525
- C19-F20: 1.345
- C19-F21: 1.334
- C19-F22: 1.340
- C18-C5: 1.541

angle: value (degrees)
- C1-C2-C3: 110.0
- C1-C2-C4: 107.5
- C1-C2-C5: 113.6
- C3-C2-C4: 106.4
- C3-C2-C5: 111.4
- C4-C2-C5: 107.4
- C2-C5-C6: 112.9
- C2-C5-C18: 117.5
- C6-C5-C18: 113.8
- C5-C6-C7: 114.2
- C6-C7-C8: 112.3
- C7-C8-C9: 113.4
- C8-C9-C10: 111.6
- C8-C9-C13: 110.4

### COC(=O)CC[C@H](Cl)CCO

bond: length (Å)
- C1-O2: 1.432
- O2-C3: 1.341
- C3=O4: 1.205
- C3-C5: 1.506
- C5-C6: 1.518
- C6-C7: 1.518
- C7-Cl8: 1.808
- C7-C9: 1.517
- C9-C10: 1.512
- C10-O11: 1.422

angle: value (degrees)
- C1-O2-C3: 114.5
- O2-C3-O4: 123.4
- O2-C3-C5: 111.1
- O4-C3-C5: 125.5
- C3-C5-C6: 112.6
- C5-C6-C7: 114.5
- C6-C7-Cl8: 109.3
- C6-C7-C9: 111.9
- Cl8-C7-C9: 109.3
- C7-C9-C10: 114.0
- C9-C10-O11: 107.5